# Calculated enthalpies of isomers (gas phase, 298.15 K, machine-learned potential, ±0.3 kcal/mol)

## C8H6F3NOS

isomer,ΔH relative to the lowest isomer listed (kcal/mol)
FC(F)(F)O/N=C/C=C\c1cccs1,3.2
FC(F)(F)O/N=C\C=C\c1cccs1,0.4
FC(F)(F)O/N=C/C=C/c1cccs1,0.0
FC(F)(F)O/N=C\C=C/c1cccs1,3.4

## C17H35N5OSi

isomer,ΔH relative to the lowest isomer listed (kcal/mol)
CC(=O)N[C@H]1CN[C@H]2CNC[C@]21NC[C@@H]1CCCN[C@@H]1[Si](C)(C)C,0.0
CC(=O)N[C@H]1CN[C@H]2CNC[C@]21NC[C@H]1CCCN[C@H]1[Si](C)(C)C,3.7
CC(=O)N[C@H]1CN[C@H]2CNC[C@@]21NC[C@@H]1CCCN[C@@H]1[Si](C)(C)C,17.9
CC(=O)N[C@H]1CN[C@@H]2CNC[C@]21NC[C@@H]1CCCN[C@H]1[Si](C)(C)C,18.2

## C4H10BrNOSi

isomer,ΔH relative to the lowest isomer listed (kcal/mol)
CO/C(CBr)=N/C[SiH3],0.0
CO/C(CBr)=N\C[SiH3],3.1

## C16H22F2N2O2S2

isomer,ΔH relative to the lowest isomer listed (kcal/mol)
O=S(=O)(Nc1ccccc1)[C@H]1CN[C@H]2C[C@@H](C(F)F)CCS[C@H]2C1,1.5
O=S(=O)(Nc1ccccc1)[C@H]1CN[C@H]2C[C@H](C(F)F)CCS[C@H]2C1,4.6
O=S(=O)(Nc1ccccc1)[C@H]1CN[C@H]2C[C@H](C(F)F)CCS[C@@H]2C1,4.0
O=S(=O)(Nc1ccccc1)[C@H]1CN[C@H]2C[C@@H](C(F)F)CCS[C@@H]2C1,0.0